**Computed effects of one substituent (isolated molecules, 298.15 K, ±0.5 kcal/mol)**

**Bond dissociation enthalpy**

| substituent | molecule | product | bond dissociation enthalpy (kcal/mol) |
| --- | --- | --- | --- |
| amino | NCOc1cccc(Br)c1 | NCOc1[c]ccc(Br)c1 + [H] | 112.5 |
| methylthio | CSCOc1cccc(Br)c1 | CSCOc1[c]ccc(Br)c1 + [H] | 112.7 |
| mercapto | SCOc1cccc(Br)c1 | SCOc1[c]ccc(Br)c1 + [H] | 112.7 |
| dimethylamino | CN(C)COc1cccc(Br)c1 | CN(C)COc1[c]ccc(Br)c1 + [H] | 113.0 |
| carboxy | O=C(O)COc1cccc(Br)c1 | O=C(O)COc1[c]ccc(Br)c1 + [H] | 113.0 |
| methoxycarbonyl | COC(=O)COc1cccc(Br)c1 | COC(=O)COc1[c]ccc(Br)c1 + [H] | 113.1 |
| cyano | N#CCOc1cccc(Br)c1 | N#CCOc1[c]ccc(Br)c1 + [H] | 113.2 |
| nitro | O=[N+]([O-])COc1cccc(Br)c1 | O=[N+]([O-])COc1[c]ccc(Br)c1 + [H] | 113.3 |
| cyclopropyl | Brc1cccc(OCC2CC2)c1 | Brc1cc[c]c(OCC2CC2)c1 + [H] | 113.3 |
| phenyl | Brc1cccc(OCc2ccccc2)c1 | Brc1cc[c]c(OCc2ccccc2)c1 + [H] | 113.3 |
| methyl | CCOc1cccc(Br)c1 | CCOc1[c]ccc(Br)c1 + [H] | 113.4 |
| vinyl | C=CCOc1cccc(Br)c1 | C=CCOc1[c]ccc(Br)c1 + [H] | 113.4 |
| ethyl | CCCOc1cccc(Br)c1 | CCCOc1[c]ccc(Br)c1 + [H] | 113.4 |
| H | COc1cccc(Br)c1 | COc1[c]ccc(Br)c1 + [H] | 113.4 |
| tert-butyl | CC(C)(C)COc1cccc(Br)c1 | CC(C)(C)COc1[c]ccc(Br)c1 + [H] | 113.4 |
| isopropyl | CC(C)COc1cccc(Br)c1 | CC(C)COc1[c]ccc(Br)c1 + [H] | 113.4 |
| aminomethyl | NCCOc1cccc(Br)c1 | NCCOc1[c]ccc(Br)c1 + [H] | 113.4 |
| benzyl | Brc1cccc(OCCc2ccccc2)c1 | Brc1cc[c]c(OCCc2ccccc2)c1 + [H] | 113.4 |
| hydroxymethyl | OCCOc1cccc(Br)c1 | OCCOc1[c]ccc(Br)c1 + [H] | 113.5 |
| ethynyl | C#CCOc1cccc(Br)c1 | C#CCOc1[c]ccc(Br)c1 + [H] | 113.5 |
| trifluoromethyl | FC(F)(F)COc1cccc(Br)c1 | FC(F)(F)COc1[c]ccc(Br)c1 + [H] | 113.5 |
| formyl | O=CCOc1cccc(Br)c1 | O=CCOc1[c]ccc(Br)c1 + [H] | 113.5 |
| acetyl | CC(=O)COc1cccc(Br)c1 | CC(=O)COc1[c]ccc(Br)c1 + [H] | 113.5 |
| bromo | BrCOc1cccc(Br)c1 | BrCOc1[c]ccc(Br)c1 + [H] | 113.5 |
| carbamoyl | NC(=O)COc1cccc(Br)c1 | NC(=O)COc1[c]ccc(Br)c1 + [H] | 113.6 |
| chloro | ClCOc1cccc(Br)c1 | ClCOc1[c]ccc(Br)c1 + [H] | 113.6 |
| methylsulfonyl | CS(=O)(=O)COc1cccc(Br)c1 | CS(=O)(=O)COc1[c]ccc(Br)c1 + [H] | 113.6 |
| acetoxy | CC(=O)OCOc1cccc(Br)c1 | CC(=O)OCOc1[c]ccc(Br)c1 + [H] | 113.9 |
| methoxy | COCOc1cccc(Br)c1 | COCOc1[c]ccc(Br)c1 + [H] | 113.9 |
| hydroxy | OCOc1cccc(Br)c1 | OCOc1[c]ccc(Br)c1 + [H] | 114.0 |
| fluoro | FCOc1cccc(Br)c1 | FCOc1[c]ccc(Br)c1 + [H] | 114.1 |
| acetamido | CC(=O)NCOc1cccc(Br)c1 | CC(=O)NCOc1[c]ccc(Br)c1 + [H] | 114.4 |

| substituent | molecule | product | bond dissociation enthalpy (kcal/mol) |
| --- | --- | --- | --- |
| 2-furyl | Clc1ccc(C2C=C(c3ccco3)C2)cc1 | Clc1ccc([C]2C=C(c3ccco3)C2)cc1 + [H] | 76.6 |
| 2-thienyl | Clc1ccc(C2C=C(c3cccs3)C2)cc1 | Clc1ccc([C]2C=C(c3cccs3)C2)cc1 + [H] | 76.6 |
| phenyl | Clc1ccc(C2C=C(c3ccccc3)C2)cc1 | Clc1ccc([C]2C=C(c3ccccc3)C2)cc1 + [H] | 77.3 |
| methoxycarbonyl | COC(=O)C1=CC(c2ccc(Cl)cc2)C1 | COC(=O)C1=C[C](c2ccc(Cl)cc2)C1 + [H] | 78.5 |
| dimethylphosphino | CP(C)C1=CC(c2ccc(Cl)cc2)C1 | CP(C)C1=C[C](c2ccc(Cl)cc2)C1 + [H] | 79.5 |
| dimethylamino | CN(C)C1=CC(c2ccc(Cl)cc2)C1 | CN(C)C1=C[C](c2ccc(Cl)cc2)C1 + [H] | 79.8 |
| methylsulfonyl | CS(=O)(=O)C1=CC(c2ccc(Cl)cc2)C1 | CS(=O)(=O)C1=C[C](c2ccc(Cl)cc2)C1 + [H] | 80.1 |
| H | Clc1ccc(C2C=CC2)cc1 | Clc1ccc([C]2C=CC2)cc1 + [H] | 80.8 |
| fluoromethyl | FCC1=CC(c2ccc(Cl)cc2)C1 | FCC1=C[C](c2ccc(Cl)cc2)C1 + [H] | 81.0 |
| difluoromethyl | FC(F)C1=CC(c2ccc(Cl)cc2)C1 | FC(F)C1=C[C](c2ccc(Cl)cc2)C1 + [H] | 81.0 |
| hydroxymethyl | OCC1=CC(c2ccc(Cl)cc2)C1 | OCC1=C[C](c2ccc(Cl)cc2)C1 + [H] | 81.1 |
| acetoxy | CC(=O)OC1=CC(c2ccc(Cl)cc2)C1 | CC(=O)OC1=C[C](c2ccc(Cl)cc2)C1 + [H] | 82.1 |

**Proton affinity**

| substituent | molecule | product | proton affinity (kcal/mol) |
| --- | --- | --- | --- |
| nitro | COc1cc([N+](=O)[O-])no1 | COc1cc([N+](=O)[O-])[nH+]o1 | 196.2 |
| cyano | COc1cc(C#N)no1 | COc1cc(C#N)[nH+]o1 | 196.6 |
| trifluoromethyl | COc1cc(C(F)(F)F)no1 | COc1cc(C(F)(F)F)[nH+]o1 | 201.1 |
| fluoro | COc1cc(F)no1 | COc1cc(F)[nH+]o1 | 203.1 |
| methylsulfonyl | COc1cc(S(C)(=O)=O)no1 | COc1cc(S(C)(=O)=O)[nH+]o1 | 203.3 |
| formyl | COc1cc(C=O)no1 | COc1cc(C=O)[nH+]o1 | 203.8 |
| chloro | COc1cc(Cl)no1 | COc1cc(Cl)[nH+]o1 | 206.3 |
| carboxy | COc1cc(C(=O)O)no1 | COc1cc(C(=O)O)[nH+]o1 | 206.8 |
| carbamoyl | COc1cc(C(N)=O)no1 | COc1cc(C(N)=O)[nH+]o1 | 207.4 |
| bromo | COc1cc(Br)no1 | COc1cc(Br)[nH+]o1 | 207.4 |
| acetyl | COc1cc(C(C)=O)no1 | COc1cc(C(C)=O)[nH+]o1 | 207.9 |
| H | COc1ccno1 | COc1cc[nH+]o1 | 210.2 |
| mercapto | COc1cc(S)no1 | COc1cc(S)[nH+]o1 | 210.8 |
| methoxycarbonyl | COC(=O)c1cc(OC)on1 | COC(=O)c1cc(OC)o[nH+]1 | 210.9 |
| ethynyl | C#Cc1cc(OC)on1 | C#Cc1cc(OC)o[nH+]1 | 211.0 |
| hydroxy | COc1cc(O)no1 | COc1cc(O)[nH+]o1 | 211.0 |
| vinyl | C=Cc1cc(OC)on1 | C=Cc1cc(OC)o[nH+]1 | 214.7 |
| methylthio | COc1cc(SC)no1 | COc1cc(SC)[nH+]o1 | 214.8 |
| methoxy | COc1cc(OC)on1 | COc1cc(OC)o[nH+]1 | 215.5 |
| ethyl | CCc1cc(OC)on1 | CCc1cc(OC)o[nH+]1 | 216.7 |
| hydroxymethyl | COc1cc(CO)no1 | COc1cc(CO)[nH+]o1 | 216.9 |
| acetoxy | COc1cc(OC(C)=O)no1 | COc1cc(OC(C)=O)[nH+]o1 | 217.2 |
| isopropyl | COc1cc(C(C)C)no1 | COc1cc(C(C)C)[nH+]o1 | 217.7 |
| phenyl | COc1cc(-c2ccccc2)no1 | COc1cc(-c2ccccc2)[nH+]o1 | 218.2 |
| cyclopropyl | COc1cc(C2CC2)no1 | COc1cc(C2CC2)[nH+]o1 | 218.7 |
| tert-butyl | COc1cc(C(C)(C)C)no1 | COc1cc(C(C)(C)C)[nH+]o1 | 219.1 |
| benzyl | COc1cc(Cc2ccccc2)no1 | COc1cc(Cc2ccccc2)[nH+]o1 | 220.0 |
| amino | COc1cc(N)no1 | COc1cc(N)[nH+]o1 | 220.0 |
| acetamido | COc1cc(NC(C)=O)no1 | COc1cc(NC(C)=O)[nH+]o1 | 220.8 |
| aminomethyl | COc1cc(CN)no1 | COc1cc(CN)[nH+]o1 | 220.8 |
| dimethylamino | COc1cc(N(C)C)no1 | COc1cc(N(C)C)[nH+]o1 | 226.5 |